**Computed enthalpies of homolysis of CSc1ccc2ccc(C(C)(C)C)nc2c1 (isolated molecules, 298.15 K, machine-learned potential, ±0.6 kcal/mol)**

{"bond": "C-H", "radicals_formed": "CSc1[c]c2nc(C(C)(C)C)ccc2cc1 + [H]", "enthalpy_of_homolysis_kcal_per_mol": 114.4}
{"bond": "C-H", "radicals_formed": "CSc1[c]cc2ccc(C(C)(C)C)nc2c1 + [H]", "enthalpy_of_homolysis_kcal_per_mol": 113.6}
{"bond": "C-H", "radicals_formed": "CSc1c[c]c2ccc(C(C)(C)C)nc2c1 + [H]", "enthalpy_of_homolysis_kcal_per_mol": 112.7}
{"bond": "C-H", "radicals_formed": "CSc1ccc2[c]cc(C(C)(C)C)nc2c1 + [H]", "enthalpy_of_homolysis_kcal_per_mol": 112.0}
{"bond": "C-H", "radicals_formed": "CSc1ccc2c[c]c(C(C)(C)C)nc2c1 + [H]", "enthalpy_of_homolysis_kcal_per_mol": 111.8}
{"bond": "C-H", "radicals_formed": "[CH2]C(C)(C)c1ccc2ccc(SC)cc2n1 + [H]", "enthalpy_of_homolysis_kcal_per_mol": 101.9}
{"bond": "C-C", "radicals_formed": "CSc1ccc2cc[c]nc2c1 + C[C](C)C", "enthalpy_of_homolysis_kcal_per_mol": 94.8}
{"bond": "C-H", "radicals_formed": "[CH2]Sc1ccc2ccc(C(C)(C)C)nc2c1 + [H]", "enthalpy_of_homolysis_kcal_per_mol": 94.5}
{"bond": "C-S", "radicals_formed": "C[S] + CC(C)(C)c1ccc2cc[c]cc2n1", "enthalpy_of_homolysis_kcal_per_mol": 87.4}
{"bond": "C-C", "radicals_formed": "CSc1ccc2ccc([C](C)C)nc2c1 + [CH3]", "enthalpy_of_homolysis_kcal_per_mol": 75.3}
{"bond": "C-S", "radicals_formed": "[CH3] + CC(C)(C)c1ccc2ccc([S])cc2n1", "enthalpy_of_homolysis_kcal_per_mol": 68.3}